Enthalpies of isomers, computed (isolated molecules, 298.15 K):

**C8H14O2 (±0.5 kcal/mol)**

isomer,enthalpy above the lowest of these (kcal/mol)
CC[C@H]1CCC[C@@H](C=O)O1,0.7
C=CCOCOCC1CC1,47.4
C=CCO[C@H](C=C)CCO,35.0
CC[C@H]1CO[C@@H](C(C)=O)C1,0.0
COC[C@H]1CC[C@H](C)C1=O,2.1

**C18H21NO (±0.9 kcal/mol)**

isomer,enthalpy above the lowest of these (kcal/mol)
O=C(C[C@H]1CCCNCC1)c1ccc2ccccc2c1,0.0
ON[C@H]1CCCc2cc(CCc3ccccc3)ccc21,24.7
C#CCC(C)(C)c1cc(N(C)C)c2ccccc2c1O,43.4

**C11H11NO3 (±0.2 kcal/mol)**

isomer,enthalpy above the lowest of these (kcal/mol)
C=C/C=C(/NC(C)=O)C(=O)c1ccco1,1.5
C=C/C=C(\NC(C)=O)C(=O)c1ccco1,0.0

**C10H15F2NOS (±0.2 kcal/mol)**

isomer,enthalpy above the lowest of these (kcal/mol)
CC(=O)[C@H]1CNC[C@@H]2SCC[C@]21C(F)F,8.8
CC(=O)[C@H]1CNC[C@H]2SCC[C@@]21C(F)F,7.0
CC(=O)[C@H]1CNC[C@@H]2SCC[C@@]21C(F)F,1.2
CC(=O)[C@H]1CNC[C@H]2SCC[C@]21C(F)F,0.0

**C15H11N3O2 (±0.3 kcal/mol)**

isomer,enthalpy above the lowest of these (kcal/mol)
O/N=C/c1nncc2cc(Oc3ccccc3)ccc12,0.0
O/N=C\c1nncc2cc(Oc3ccccc3)ccc12,0.6

**C13H16ClN5O (±0.3 kcal/mol)**

isomer,enthalpy above the lowest of these (kcal/mol)
Nc1cc(C(=O)[C@H]2CCCC[C@@H](Cl)C2)nc2n[nH]nc12,0.0
Nc1cc(C(=O)[C@H]2CCCC[C@H](Cl)C2)nc2n[nH]nc12,0.2

**C13H17F2N3O (±0.8 kcal/mol)**

isomer,enthalpy above the lowest of these (kcal/mol)
CC(=O)N[C@H]1[C@@H](NN)Cc2ccccc2[C@@H]1C(F)F,0.0
NCCC[C@]1(C(F)F)CNc2c(/C=N/O)cccc21,29.3

**C10H14N2S2 (±0.6 kcal/mol)**

isomer,enthalpy above the lowest of these (kcal/mol)
C=C(N)[C@]12CS[C@H](C#N)C[C@H]1CCS2,9.3
c1nc2c(s1)CCS[C@H]1CCNC[C@H]21,0.0
c1cc(S[C@H]2CCCCCS2)ncn1,2.3